# Deprotonation enthalpies of CCC1C(=O)NC(=O)C1P(C)C (computed, isolated molecules, 298.15 K, ±0.02 eV)

ion formed                 atom  deprotonation enthalpy (eV)
CCC1C(=O)[N-]C(=O)C1P(C)C  N     14.713
CCC1C(=O)NC(=O)[C-]1P(C)C  C     15.106
CC[C-]1C(=O)NC(=O)C1P(C)C  C     15.391